## Computed reaction enthalpies from bond strengths (gas phase, 298.15 K, bond dissociation enthalpies in kcal/mol, from a machine-learned potential, ±0.6 kcal/mol)

C=Cc1oc(C2CC2)cc1N(C)C + chlorine, ClCl → hydrogen chloride, Cl + C=Cc1oc(C2CC2)cc1N(C)CCl: ΔH -34.9 kcal/mol
  broken: H-C in C=Cc1oc(C2CC2)cc1N(C)C 90.1, Cl-Cl in chlorine, ClCl 57.8
  formed: H-Cl in hydrogen chloride, Cl 103.0, C-Cl in C=Cc1oc(C2CC2)cc1N(C)CCl 79.8